# Ladder of single atoms of O and Si, Si8O9, computed

Start (Å):
O (-0.10, -0.08, 0.00); Si (0.05, 1.43, -0.07); O (0.05, 2.81, -0.01); Si (0.07, 4.35, -0.09); O (0.02, 5.88, -0.17); Si (0.02, 7.26, 0.05); O (-0.00, 8.61, -0.05); Si (2.90, 0.03, -0.01); O (3.07, 1.46, -0.03); Si (3.10, 2.83, 0.13); O (2.98, 4.34, 0.12); Si (2.95, 5.71, 0.02); O (3.07, 7.10, 0.01); Si (2.90, 8.63, 0.06); O (1.58, 1.63, -0.00); Si (1.53, 4.58, 0.05); O (1.51, 7.43, 0.01)

Relaxed: Si8O9
Energy released: 1387 kcal/mol, ±2%

Relaxed positions (Å):
O (-1.66, 0.66, 0.59); Si (-0.49, 1.53, 0.22); O (-0.41, 3.13, 0.41); Si (0.77, 4.25, 0.21); O (-0.02, 5.60, -0.28); Si (0.26, 7.16, -0.52); O (-0.71, 8.20, -1.00); Si (2.32, 0.57, -1.13); O (3.21, 1.96, -0.97); Si (2.76, 3.38, -0.30); O (3.87, 4.64, -0.59); Si (3.55, 5.38, 0.83); O (4.05, 6.92, 0.81); Si (3.19, 8.23, 0.26); O (0.89, 1.03, -0.42); Si (2.31, 3.95, 2.05); O (1.80, 7.41, -0.14)

---

# Snake of single atoms of H and O, H6O5

Start (Å):
O 0.08 0.01 0.04
H 1.33 1.21 -0.04
O 1.84 0.73 -0.01
O 2.46 -0.07 -0.06
O 2.95 -0.92 0.06
H 3.77 -1.11 0.01
H 4.46 -0.64 0.05
O 4.89 0.26 0.02
H 5.49 1.01 -0.08
H 6.26 1.11 0.02
H 6.88 0.50 0.02

Relaxed: H2O4, H2O and H2
Energy released: 3289 kJ/mol, ±2%

Relaxed positions (Å):
O (1.44, 1.31, -0.02); H (1.17, 1.78, -0.82); O (2.76, 0.92, -0.37); O (2.68, -0.23, -1.19); O (2.43, -1.35, -0.35); H (3.32, -1.49, 0.03); H (5.75, -1.34, 0.22); O (4.97, -1.19, 0.75); H (4.95, -0.24, 0.90); H (5.80, 1.95, 0.62); H (5.13, 1.96, 0.29)

Heated to 2200 K, 1.5 ps at each temperature: 2 HO2, H2O and H2

---

# Table of single atoms of C and F, C11F10

Start (Å):
C -1.39 -1.72 -0.10
F -0.17 -1.77 0.14
C 1.07 -1.77 0.04
F 2.36 -1.72 -0.04
C 2.69 -0.84 0.00
F 2.70 0.60 -0.08
C 2.68 1.83 -0.01
F 1.30 1.79 -0.12
C 0.09 1.79 -0.11
F -1.04 1.84 0.03
C -2.42 1.72 0.05
F -2.66 0.72 0.01
C -2.69 -0.56 -0.02
F -2.50 -1.74 -1.38
C -2.72 -1.80 -2.62
F -2.53 1.89 -1.37
C -2.61 1.80 -2.64
F 2.64 -1.78 -1.34
C 2.69 -1.86 -2.71
F 2.63 1.82 -1.15
C 2.73 1.74 -2.64

Relaxed: C3F2, C2F2, 2 C2F and 2 CF2 (difluorocarbene)
Energy released: 95.9 eV, ±2%

Relaxed positions (Å):
C (-2.23, -2.22, 0.39); F (-1.53, -1.19, 0.17); C (1.91, 0.15, 0.22); F (3.38, -1.71, 0.93); C (2.60, -0.79, 0.56); F (5.04, 1.47, -0.65); C (4.52, 2.52, -0.07); F (1.24, 2.23, -0.20); C (0.82, 0.98, -0.20); F (-2.45, 1.89, 0.92); C (-3.73, 1.79, 0.75); F (-3.97, 0.51, 0.69); C (-3.17, -3.06, 0.20); F (-3.94, -2.74, -3.06); C (-3.59, -1.55, -2.75); F (-2.92, 0.76, -2.18); C (-3.27, -0.44, -2.49); F (4.05, -0.85, -2.31); C (3.30, -0.03, -2.93); F (4.38, 3.38, -1.02); C (2.44, 0.89, -3.02)

Heated to 2200 K, 1.5 ps at each temperature: C5F3, C2F2, C2F and 2 CF2

---

# Tree of single atoms of Al and O, Al6O6

Start (Å):
O (0.09, -0.11, 0.03); Al (-0.04, 1.63, 0.01); O (0.03, 3.18, -0.02); Al (0.05, 4.84, -0.01); O (0.07, 6.44, 0.05); Al (0.09, 7.92, -0.05); O (-3.49, 3.62, 0.06); Al (-1.77, 2.86, 0.14); O (1.78, 2.86, 0.02); Al (3.48, 3.44, 0.08); O (-2.26, 6.32, 0.08); Al (2.23, 6.31, 0.00)

Relaxed: Al6O6
Energy released: 2592 kJ/mol, ±2%

Relaxed positions (Å):
O (0.53, 0.73, 0.07); Al (0.28, 2.39, 0.05); O (-1.26, 3.09, 0.03); Al (1.39, 5.19, 0.04); O (2.70, 6.23, 0.04); Al (-4.72, 5.99, -0.02); O (-3.15, 5.36, -0.01); Al (-1.59, 4.75, 0.01); O (1.55, 3.50, 0.05); Al (0.76, -0.94, 0.09); O (-0.22, 5.73, 0.02); Al (4.00, 7.30, 0.04)